Calculated geometry (isolated molecules, Å, at the energy minimum)

CC[C@@]12CCCC[C@]1(C)CCC[C@@]2(N)Cc1cncnc1, C18H29N3

Rotational constants (GHz): 0.656, 0.204, 0.183

50
C18H29N3
C -1.7168 2.5642 0.2752
C -1.7890 1.0968 -0.1454
C -0.8083 0.0909 0.5077
C -0.9367 0.1900 2.0487
C -2.3123 -0.1579 2.6002
C -2.6782 -1.5837 2.2317
C -2.5944 -1.7674 0.7252
C -1.2483 -1.3743 0.0680
C -1.5030 -1.5625 -1.4379
C -0.2010 -2.4177 0.4893
C 1.1966 -2.0945 -0.0106
C 1.6272 -0.7452 0.5318
C 0.7061 0.4169 0.1403
N 1.1807 1.5448 0.9577
C 0.8702 0.7608 -1.3704
C 2.2728 1.0972 -1.7853
C 3.1761 0.1367 -2.2347
N 4.4274 0.4205 -2.5966
C 4.7794 1.7032 -2.5094
N 4.0103 2.7187 -2.1213
C 2.7635 2.3993 -1.7685
H -2.5963 3.0908 -0.0949
H -1.6903 2.6877 1.3560
H -0.8516 3.0783 -0.1442
H -1.6953 1.0507 -1.2291
H -2.7999 0.7501 0.0650
H -0.6461 1.1860 2.3657
H -0.2084 -0.4771 2.5133
H -2.3027 -0.0309 3.6842
H -3.0683 0.5315 2.2146
H -3.6832 -1.8360 2.5745
H -1.9949 -2.2714 2.7362
H -3.4022 -1.1987 0.2567
H -2.7798 -2.8137 0.4671
H -2.2280 -0.8503 -1.8266
H -0.6087 -1.5072 -2.0513
H -1.9217 -2.5596 -1.5864
H -0.5270 -3.3924 0.1164
H -0.1651 -2.4981 1.5774
H 1.8988 -2.8619 0.3187
H 1.2235 -2.1031 -1.1028
H 1.6561 -0.7910 1.6215
H 2.6452 -0.5049 0.2153
H 0.7881 2.4236 0.6501
H 2.1863 1.6244 0.8671
H 0.5121 -0.0524 -1.9952
H 0.2403 1.6234 -1.5899
H 2.8790 -0.9034 -2.3110
H 5.7945 1.9460 -2.7931
H 2.1235 3.2228 -1.4707

CC[C@@]12CCCC[C@@]1(N(C)C)CCO2, C12H23NO

Rotational constants (GHz): 0.957, 0.739, 0.561

37
C12H23NO
C 1.9678 2.6344 0.7027
C 0.6566 2.0063 0.2451
C 0.7191 0.4611 0.2263
C 0.8002 -0.0932 1.6343
C -0.4973 0.2757 2.3768
C -1.7926 -0.0095 1.5944
C -1.7473 0.3916 0.1107
C -0.4798 -0.1878 -0.5145
N -0.5187 -1.6612 -0.3136
C -1.7268 -2.2669 -0.8524
C 0.6213 -2.4282 -0.8029
C -0.1365 0.1820 -1.9684
C 1.4056 0.2885 -1.9503
O 1.8341 0.1081 -0.5946
H 2.8039 2.2593 0.1164
H 2.1705 2.4205 1.7515
H 1.9245 3.7172 0.5914
H 0.4228 2.3669 -0.7582
H -0.1471 2.3586 0.8859
H 0.9116 -1.1739 1.5911
H 1.6623 0.3123 2.1641
H -0.5341 -0.2710 3.3200
H -0.4628 1.3326 2.6463
H -2.0027 -1.0767 1.6520
H -2.6209 0.5057 2.0846
H -1.7361 1.4740 -0.0019
H -2.6475 0.0522 -0.3994
H -1.8683 -2.0810 -1.9283
H -1.6575 -3.3441 -0.7135
H -2.6158 -1.9283 -0.3278
H 0.4743 -3.4662 -0.5069
H 0.7143 -2.4115 -1.8998
H 1.5501 -2.0708 -0.3761
H -0.5953 1.1267 -2.2559
H -0.4812 -0.5768 -2.6690
H 1.8862 -0.4876 -2.5433
H 1.7433 1.2611 -2.3170

CC[C@@]12CCCC[C@@]1(NC(C)=O)CC[C@@H]2O, C13H23NO2

Rotational constants (GHz): 0.782, 0.479, 0.402

39
C13H23NO2
C 0.3259 -3.2416 1.0560
C 0.8758 -1.8218 0.9562
C 0.0516 -0.8795 0.0447
C -1.4376 -0.9829 0.3668
C -1.6953 -0.4879 1.7948
C -1.1619 0.9286 2.0272
C 0.3058 1.0999 1.6234
C 0.5168 0.5964 0.2002
N -0.2958 1.4111 -0.7232
C -0.0867 2.7361 -0.9361
C -0.8575 3.3160 -2.1012
O 0.6611 3.4280 -0.2616
C 1.9361 0.5457 -0.3655
C 1.7798 -0.3669 -1.6025
C 0.5030 -1.2140 -1.3939
O -0.4496 -0.8524 -2.4048
H 0.1473 -3.6831 0.0748
H -0.6107 -3.2753 1.6097
H 1.0381 -3.8800 1.5770
H 1.8955 -1.8756 0.5717
H 0.9573 -1.4124 1.9607
H -2.0164 -0.3720 -0.3271
H -1.7935 -2.0090 0.2516
H -2.7667 -0.5121 1.9995
H -1.2300 -1.1743 2.5071
H -1.7649 1.6330 1.4512
H -1.2847 1.1965 3.0776
H 0.9560 0.5464 2.3017
H 0.5943 2.1466 1.6821
H -0.7596 0.9117 -1.4662
H -1.6851 2.6850 -2.4187
H -0.1722 3.4439 -2.9382
H -1.2282 4.2971 -1.8188
H 2.2974 1.5404 -0.6136
H 2.6212 0.1160 0.3648
H 2.6533 -0.9969 -1.7598
H 1.6400 0.2215 -2.5080
H 0.7134 -2.2802 -1.4942
H -1.1732 -1.4821 -2.3654

CC[C@@]12CCCC[C@@]1(NC(C)=O)CC[C@H]2O, C13H23NO2

Rotational constants (GHz): 0.806, 0.456, 0.374

39
C13H23NO2
C 2.2216 -2.5653 -0.2158
C 1.5326 -1.4582 0.5794
C 0.7061 -0.4402 -0.2530
C -0.0742 -1.1571 -1.3528
C -1.1283 -2.0830 -0.7338
C -2.0595 -1.3555 0.2392
C -1.3053 -0.5736 1.3193
C -0.2740 0.3435 0.6698
N -0.9911 1.3297 -0.1634
C -1.8681 2.2487 0.3181
C -2.5885 3.0563 -0.7384
O -2.0825 2.4232 1.5068
C 0.6870 1.1264 1.5680
C 1.8168 1.5485 0.6012
C 1.6415 0.7003 -0.6832
O 2.8619 0.1911 -1.2061
H 2.8591 -3.1435 0.4528
H 1.5068 -3.2577 -0.6584
H 2.8426 -2.1566 -1.0076
H 0.8968 -1.9235 1.3309
H 2.3003 -0.9138 1.1278
H 0.6047 -1.7208 -1.9919
H -0.5672 -0.4393 -2.0161
H -1.7169 -2.5491 -1.5256
H -0.6242 -2.8950 -0.2051
H -2.7316 -2.0742 0.7099
H -2.6934 -0.6631 -0.3206
H -1.9947 0.0292 1.9083
H -0.8113 -1.2584 2.0083
H -0.9782 1.2104 -1.1588
H -2.5892 4.0998 -0.4359
H -2.1451 2.9641 -1.7281
H -3.6236 2.7211 -0.7819
H 0.1873 1.9655 2.0414
H 1.0635 0.4738 2.3546
H 2.8022 1.3507 1.0219
H 1.7652 2.6117 0.3703
H 1.1580 1.2968 -1.4619
H 3.3928 0.9374 -1.4896

CC[C@@]12CCCC[C@@H]1C[C@H](/C=C/c1ncc(Cl)nn1)CC2, C17H24ClN3

Rotational constants (GHz): 0.873, 0.085, 0.082

45
C17H24ClN3
C 4.0432 -2.2685 -0.3315
C 3.3865 -1.0678 0.3405
C 1.8511 -0.9844 0.2273
C 1.1873 -2.2591 0.7709
C 1.4246 -2.4612 2.2643
C 0.9229 -1.2578 3.0558
C 1.5528 0.0389 2.5515
C 1.3682 0.2413 1.0413
C -0.0828 0.6248 0.7390
C -0.3407 0.8493 -0.7510
C -1.7687 1.2094 -0.9858
C -2.1828 2.3552 -1.5374
C -3.5906 2.6850 -1.7456
N -4.5380 1.7984 -1.3636
C -5.7779 2.1659 -1.5788
C -6.0480 3.4084 -2.1697
Cl -7.6738 3.8867 -2.4487
N -5.0961 4.2399 -2.5265
N -3.8309 3.8712 -2.3102
C 0.0410 -0.4159 -1.5187
C 1.4932 -0.7929 -1.2552
H 5.1266 -2.2024 -0.2388
H 3.7343 -3.2060 0.1300
H 3.8086 -2.3245 -1.3935
H 3.6820 -1.0615 1.3894
H 3.7935 -0.1489 -0.0915
H 1.5425 -3.1224 0.2045
H 0.1095 -2.2079 0.5975
H 0.9191 -3.3685 2.5994
H 2.4903 -2.6092 2.4571
H 1.1400 -1.3828 4.1177
H -0.1649 -1.2028 2.9667
H 2.6158 0.0349 2.7994
H 1.1200 0.8933 3.0774
H 1.9910 1.0913 0.7350
H -0.7661 -0.1522 1.0934
H -0.3303 1.5318 1.2959
H 0.2950 1.6716 -1.0975
H -2.5147 0.4826 -0.6783
H -1.4815 3.1130 -1.8608
H -6.5783 1.4962 -1.2928
H -0.1116 -0.2615 -2.5883
H -0.6296 -1.2270 -1.2211
H 2.1319 -0.0007 -1.6617
H 1.7364 -1.7033 -1.8070

CC[C@@]12CCCC[C@H]1CCC2, C11H20

Rotational constants (GHz): 1.401, 1.112, 0.803

31
C11H20
C -1.8770 1.0640 -1.6743
C -0.9005 -0.0074 -1.2005
C 0.1029 0.4706 -0.1330
C -0.6042 1.1126 1.0573
C -1.4470 0.0782 1.8084
C -0.6173 -1.1280 2.2554
C 0.1698 -1.7653 1.1057
C 0.9690 -0.6874 0.3980
C 1.8583 -1.0578 -0.7850
C 2.1223 0.2992 -1.4877
C 1.1879 1.3239 -0.7989
H -2.5680 1.3556 -0.8844
H -2.4713 0.6946 -2.5093
H -1.3586 1.9623 -2.0100
H -1.4736 -0.8563 -0.8262
H -0.3445 -0.3805 -2.0629
H 0.1582 1.5134 1.7334
H -1.2231 1.9569 0.7491
H -1.9131 0.5426 2.6791
H -2.2647 -0.2617 1.1672
H -1.2642 -1.8677 2.7297
H 0.0953 -0.7983 3.0177
H -0.5087 -2.2613 0.4074
H 0.8356 -2.5386 1.4952
H 1.6201 -0.2297 1.1563
H 2.7779 -1.5488 -0.4689
H 1.3389 -1.7482 -1.4512
H 3.1647 0.6003 -1.3964
H 1.9081 0.2323 -2.5534
H 0.7937 2.0641 -1.4949
H 1.7330 1.8663 -0.0229